Enthalpies of homolysis (computed, isolated molecules, 298.15 K, machine-learned potential, ±0.5 kcal/mol)

**C=Cc1cscc1CN**

| bond | radicals formed | enthalpy of homolysis (kcal/mol) |
| --- | --- | --- |
| C-C | vinyl radical ([CH]=C) + NCc1[c]csc1 | 118.2 |
| C-H | C=Cc1cs[c]c1CN + hydrogen atom ([H]) | 117.6 |
| C-H | C=Cc1[c]scc1CN + hydrogen atom ([H]) | 117.5 |
| C-H | [CH]=Cc1cscc1CN + hydrogen atom ([H]) | 111.2 |
| C-H | C=[C]c1cscc1CN + hydrogen atom ([H]) | 102.5 |
| N-H | C=Cc1cscc1C[NH] + hydrogen atom ([H]) | 100.7 |
| C-C | C=Cc1[c]csc1 + [CH2]N | 97.0 |
| C-H | C=Cc1cscc1[CH]N + hydrogen atom ([H]) | 83.7 |
| C-N | [CH2]c1cscc1C=C + amino radical ([NH2]) | 74.0 |

**C=Cc1cscc1CO**

| bond | radicals formed | enthalpy of homolysis (kcal/mol) |
| --- | --- | --- |
| C-C | vinyl radical ([CH]=C) + OCc1[c]csc1 | 119.1 |
| C-H | C=Cc1cs[c]c1CO + hydrogen atom ([H]) | 117.6 |
| C-H | C=Cc1[c]scc1CO + hydrogen atom ([H]) | 117.5 |
| C-H | [CH]=Cc1cscc1CO + hydrogen atom ([H]) | 111.4 |
| O-H | C=Cc1cscc1C[O] + hydrogen atom ([H]) | 106.3 |
| C-H | C=[C]c1cscc1CO + hydrogen atom ([H]) | 102.9 |
| C-C | C=Cc1[c]csc1 + [CH2]O | 101.1 |
| C-H | C=Cc1cscc1[CH]O + hydrogen atom ([H]) | 84.8 |
| C-O | [CH2]c1cscc1C=C + hydroxyl radical ([OH]) | 82.3 |

**C=Cc1cscc1F**

| bond | radicals formed | enthalpy of homolysis (kcal/mol) |
| --- | --- | --- |
| C-F | C=Cc1[c]csc1 + fluorine atom ([F]) | 124.8 |
| C-C | vinyl radical ([CH]=C) + Fc1[c]csc1 | 120.5 |
| C-H | C=Cc1cs[c]c1F + hydrogen atom ([H]) | 120.1 |
| C-H | C=Cc1[c]scc1F + hydrogen atom ([H]) | 118.1 |
| C-H | [CH]=Cc1cscc1F + hydrogen atom ([H]) | 112.0 |
| C-H | C=[C]c1cscc1F + hydrogen atom ([H]) | 104.9 |

**C=Cc1cscc1S**

| bond | radicals formed | enthalpy of homolysis (kcal/mol) |
| --- | --- | --- |
| C-C | vinyl radical ([CH]=C) + Sc1[c]csc1 | 119.6 |
| C-H | C=Cc1cs[c]c1S + hydrogen atom ([H]) | 118.7 |
| C-H | C=Cc1[c]scc1S + hydrogen atom ([H]) | 117.3 |
| C-H | [CH]=Cc1cscc1S + hydrogen atom ([H]) | 112.3 |
| C-H | C=[C]c1cscc1S + hydrogen atom ([H]) | 103.1 |
| C-S | C=Cc1[c]csc1 + sulfanyl radical ([SH]) | 89.2 |
| S-H | C=Cc1cscc1[S] + hydrogen atom ([H]) | 78.2 |

**C=Cc1cscc1SC**

| bond | radicals formed | enthalpy of homolysis (kcal/mol) |
| --- | --- | --- |
| C-C | vinyl radical ([CH]=C) + CSc1[c]csc1 | 119.7 |
| C-H | C=Cc1cs[c]c1SC + hydrogen atom ([H]) | 118.6 |
| C-H | C=Cc1[c]scc1SC + hydrogen atom ([H]) | 117.1 |
| C-H | [CH]=Cc1cscc1SC + hydrogen atom ([H]) | 111.3 |
| C-H | C=[C]c1cscc1SC + hydrogen atom ([H]) | 103.9 |
| C-H | [CH2]Sc1cscc1C=C + hydrogen atom ([H]) | 94.7 |
| C-S | C=Cc1[c]csc1 + C[S] | 88.1 |
| C-S | C=Cc1cscc1[S] + methyl radical ([CH3]) | 65.4 |

**CC(=O)Nc1ccsc1**

| bond | radicals formed | enthalpy of homolysis (kcal/mol) |
| --- | --- | --- |
| C-H | CC(=O)Nc1[c]scc1 + hydrogen atom ([H]) | 118.6 |
| C-H | CC(=O)Nc1c[c]sc1 + hydrogen atom ([H]) | 117.9 |
| C-H | CC(=O)Nc1[c]csc1 + hydrogen atom ([H]) | 115.4 |
| C-N | CC([NH])=O + [c]1ccsc1 | 111.9 |
| C-H | [CH2]C(=O)Nc1ccsc1 + hydrogen atom ([H]) | 97.8 |
| N-H | CC(=O)[N]c1ccsc1 + hydrogen atom ([H]) | 94.4 |
| C-C | methyl radical ([CH3]) + O=[C]Nc1ccsc1 | 88.7 |
| C-N | acetyl radical (C[C]=O) + [NH]c1ccsc1 | 82.3 |